**Computed conformers of NC[C@@]12CCC[C@@]13CCC[C@@H]3N[C@@H](CCO)C2 (isolated molecules, atoms numbered as in the SMILES, hydrogens last, ±0.4 kJ/mol)**

| conformer | shape | energy above the lowest (kJ/mol) |
| --- | --- | --- |
| 1 | H18-N1-C2-C3 -171°; N1-C2-C3-C4 63°; N12-C13-C14-C15 61°; C13-C14-C15-O16 -66°; C14-C15-O16-H41 34°; hydrogen bond O16-H···N12 1.93 Å | 0.0 |
| 2 | H18-N1-C2-C3 161°; N1-C2-C3-C4 -47°; N12-C13-C14-C15 -67°; C13-C14-C15-O16 63°; C14-C15-O16-H41 -53°; hydrogen bond O16-H···N12 2.09 Å | 5.7 |
| 3 | H18-N1-C2-C3 72°; N1-C2-C3-C4 63°; N12-C13-C14-C15 -67°; C13-C14-C15-O16 63°; C14-C15-O16-H41 -53°; hydrogen bond O16-H···N12 2.09 Å | 5.9 |
| 4 | H18-N1-C2-C3 -159°; N1-C2-C3-C4 174°; N12-C13-C14-C15 59°; C13-C14-C15-O16 -68°; C14-C15-O16-H41 39°; hydrogen bond O16-H···N12 1.94 Å | 6.0 |
| 5 | H18-N1-C2-C3 -64°; N1-C2-C3-C4 71°; N12-C13-C14-C15 -64°; C13-C14-C15-O16 -58°; C14-C15-O16-H41 -61°; C2 on C3 axial; C4 on C3 equatorial; C6 on C7 axial; C8 on C7 equatorial; C10 on C11 equatorial; C14 on C13 axial | 14.3 |